# Reaction enthalpies from bond strengths (calculated, isolated molecules, 298.15 K, bond dissociation enthalpies in kJ/mol, ±3 kJ/mol)

CC(=O)OC(C[N+](=O)[O-])S(C)(=O)=O + hydrogen, [H][H] -> nitromethane, C[N+](=O)[O-] + CC(=O)OCS(C)(=O)=O; broken C-C in CC(=O)OC(C[N+](=O)[O-])S(C)(=O)=O 374.7, H-H in hydrogen, [H][H] 435.4; formed C-H in nitromethane, C[N+](=O)[O-] 422.7, C-H in CC(=O)OCS(C)(=O)=O 417.5; ΔH 810.1 - 840.2 = -30.1 kJ/mol

CCc1cccc(-c2ccc([N+](=O)[O-])cc2)c1 + hydrogen sulfide, S -> CCS + (4-nitrophenyl)benzene, O=[N+]([O-])c1ccc(-c2ccccc2)cc1; broken C-C in CCc1cccc(-c2ccc([N+](=O)[O-])cc2)c1 429.5, S-H in hydrogen sulfide, S 380.5; formed C-S in CCS 310.7, C-H in (4-nitrophenyl)benzene, O=[N+]([O-])c1ccc(-c2ccccc2)cc1 472.3; ΔH 810.0 - 783.0 = 27.0 kJ/mol

O=C(OCBr)c1cccc(C(F)(F)F)c1 + ammonia, N -> Nc1cccc(C(F)(F)F)c1 + O=COCBr; broken C-C in O=C(OCBr)c1cccc(C(F)(F)F)c1 453.7, N-H in ammonia, N 448.6; formed C-N in Nc1cccc(C(F)(F)F)c1 439.7, C-H in O=COCBr 409.7; ΔH 902.3 - 849.4 = 52.9 kJ/mol